Computed enthalpies of isomers (isolated molecules, 298.15 K)

**C10H11F3N2O (±0.03 eV)**

isomer,relative enthalpy (eV)
CC(=O)NCNc1cccc(C(F)(F)F)c1,0.000
CC(=O)Nc1cccc(NCC(F)(F)F)c1,0.052
NCc1cccc(NC(=O)CC(F)(F)F)c1,0.096
N[C@H](C(=O)NCc1ccccc1)C(F)(F)F,0.125
N[C@H](C(=O)NCc1ccc(F)cc1)C(F)F,0.461
CO/C(Cc1ccncc1)=N/CC(F)(F)F,1.199
CN(/C=C/c1ccncc1)COC(F)(F)F,1.416
NC[C@H](Cc1ccc(C(F)(F)F)cc1)N=O,2.760

**C18H12N4 (±0.014 eV)**

isomer,relative enthalpy (eV)
C(=C\c1ncnc2ncncc12)/c1ccc2ccccc2c1,0.000
C(=C/c1ncnc2ncncc12)/c1ccc2ccccc2c1,0.153

**C14H26N2O5 (±0.013 eV)**

isomer,relative enthalpy (eV)
CO[C@@]1(O[C@H](C)C(N)=O)CC[C@@](C)([C@H](O)NC(C)=O)CC1,0.000
CO[C@@]1(O[C@H](C)C(N)=O)CC[C@](C)([C@@H](O)NC(C)=O)CC1,0.049
CO[C@@]1(O[C@H](C)C(N)=O)CC[C@@](C)([C@@H](O)NC(C)=O)CC1,0.063
CO[C@@]1(O[C@H](C)C(N)=O)CC[C@](C)([C@H](O)NC(C)=O)CC1,0.118